**Calculated deprotonation enthalpies (gas phase, 298.15 K, from a machine-learned potential, ±0.018 eV)**

CCN=CC[N+](=O)[O-]

{"ion_formed": "CCN=C[CH-][N+](=O)[O-]", "atom": "C", "deprotonation_enthalpy_ev": 14.577}

PC=CS

{"ion_formed": "PC=C[S-]", "atom": "S", "deprotonation_enthalpy_ev": 14.628}